Conformers (computed, gas phase, atoms numbered as in the SMILES, hydrogens last, from a machine-learned potential, ±0.4 kJ/mol)

COC(C)(C)c1nnc(C)o1:

| conformer | shape | ΔE (kJ/mol) |
| --- | --- | --- |
| 1 | C1-O2-C3-C4 180°; O2-C3-C6-N7 123° | 0.00 |
| 2 | C1-O2-C3-C4 174°; O2-C3-C6-N7 -9° | 8.39 |
| 3 | C1-O2-C3-C4 176°; O2-C3-C6-N7 92° | 8.74 |
| 4 | C1-O2-C3-C4 64°; O2-C3-C6-N7 -129° | 10.20 |
| 5 | C1-O2-C3-C4 -74°; O2-C3-C6-N7 -27° | 22.10 |

C#Cc1c(C(C)C)c(O)cc2c1ncn2C#C:

| conformer | shape | ΔE (kJ/mol) |
| --- | --- | --- |
| 1 | C3-C4-C5-C6 116°; C4-C8-O9-H26 -180° | 0.00 |
| 2 | C3-C4-C5-C6 115°; C4-C8-O9-H26 -1° | 2.26 |
| 3 | C3-C4-C5-C6 64°; C4-C8-O9-H26 -180° | 3.77 |

CC(=O)NCOC(=O)c1cccc(O)c1:

| conformer | shape | ΔE (kJ/mol) |
| --- | --- | --- |
| 1 | C1-C2-N4-C5 -174°; C2-N4-C5-O6 89°; N4-C5-O6-C7 69°; C5-O6-C7-O8 -1°; O6-C7-C9-C10 2° | 0.00 |
| 2 | C1-C2-N4-C5 172°; C2-N4-C5-O6 -90°; N4-C5-O6-C7 -69°; C5-O6-C7-O8 0°; O6-C7-C9-C10 174° | 2.45 |
| 3 | C1-C2-N4-C5 -173°; C2-N4-C5-O6 86°; N4-C5-O6-C7 176°; C5-O6-C7-O8 -2°; O6-C7-C9-C10 -3° | 11.98 |
| 4 | C1-C2-N4-C5 -174°; C2-N4-C5-O6 84°; N4-C5-O6-C7 167°; C5-O6-C7-O8 -2°; O6-C7-C9-C10 172° | 13.55 |
| 5 | C1-C2-N4-C5 14°; C2-N4-C5-O6 75°; N4-C5-O6-C7 180°; C5-O6-C7-O8 0°; O6-C7-C9-C10 -1° | 15.10 |

O=C(O)[C@@H](NC1CC1)C(F)F:

| conformer | shape | ΔE (kJ/mol) |
| --- | --- | --- |
| 1 | O1-C2-O3-H12 178°; O1-C2-C4-N5 -170°; C2-C4-N5-C6 -142°; C4-N5-C6-C7 152°; C2-C4-C9-F10 171°; hydrogen bond O3-H···N5 1.91 Å | 0.00 |
| 2 | O1-C2-O3-H12 178°; O1-C2-C4-N5 -179°; C2-C4-N5-C6 -118°; C4-N5-C6-C7 -67°; C2-C4-C9-F10 -74°; hydrogen bond O3-H···N5 1.90 Å | 8.76 |
| 3 | O1-C2-O3-H12 0°; O1-C2-C4-N5 -67°; C2-C4-N5-C6 -64°; C4-N5-C6-C7 161°; C2-C4-C9-F10 65° | 11.99 |
| 4 | O1-C2-O3-H12 1°; O1-C2-C4-N5 170°; C2-C4-N5-C6 -164°; C4-N5-C6-C7 148°; C2-C4-C9-F10 171° | 14.64 |

Nc1ccc([C@@H]2C=C2F)cc1:

| conformer | shape | ΔE (kJ/mol) |
| --- | --- | --- |
| 1 | H12-N1-C2-C3 -28°; C4-C5-C6-C7 38° | 0.00 |
| 2 | H12-N1-C2-C3 -156°; C4-C5-C6-C7 120° | 9.66 |

19
Nc1ccc([C@@H]2C=C2F)cc1 conformer 1, 0.00 kJ/mol
N -1.8415 -0.3052 2.9220
C -1.1357 -0.2607 1.7159
C -0.1834 0.7352 1.4859
C 0.4723 0.8169 0.2668
C 0.2006 -0.0870 -0.7604
C 0.9012 -0.0287 -2.0759
C 2.4177 0.3391 -2.1589
C 1.5494 1.1894 -2.5736
F 1.3104 2.3929 -3.0483
C -0.7536 -1.0736 -0.5256
C -1.4151 -1.1652 0.6923
H -1.3454 0.0886 3.7040
H -2.2112 -1.2132 3.1481
H 0.0359 1.4521 2.2668
H 1.2063 1.5975 0.1126
H 0.5242 -0.7524 -2.7961
H 3.4056 0.0005 -1.9179
H -0.9823 -1.7866 -1.3077
H -2.1551 -1.9395 0.8500

19
Nc1ccc([C@@H]2C=C2F)cc1 conformer 2, 9.66 kJ/mol
N -1.4679 -1.7800 2.5952
C -0.9325 -1.0770 1.5114
C -1.2002 0.2818 1.3425
C -0.7143 0.9619 0.2335
C 0.0479 0.3125 -0.7356
C 0.5584 1.0488 -1.9334
C 2.0908 1.1401 -2.2157
C 1.4742 2.1875 -1.8032
F 1.5348 3.4536 -1.4549
C 0.3074 -1.0455 -0.5623
C -0.1719 -1.7349 0.5430
H -0.9422 -2.5989 2.8520
H -1.6581 -1.2070 3.4004
H -1.7919 0.8056 2.0824
H -0.9288 2.0173 0.1228
H -0.0978 1.0107 -2.8021
H 2.9503 0.5861 -2.5350
H 0.9009 -1.5724 -1.2988
H 0.0409 -2.7901 0.6578